Geometry, computed (isolated molecules, Å, at the energy minimum)

20
C5H6F3N3O2S
H 2.778 1.301 -1.072
F -2.697 -3.043 0.844
O 1.702 2.976 -0.469
C -0.056 0.078 0.109
C 2.576 1.908 -0.183
F -2.085 -3.335 -1.195
C -2.988 -2.773 -0.415
F -4.172 -3.274 -0.698
H 1.433 -1.027 0.814
O -3.089 -1.420 -0.639
H 3.514 2.364 0.133
N 1.227 -0.099 0.493
H 0.808 2.613 -0.519
H 1.576 1.600 1.686
H 2.946 0.519 1.405
C -2.009 -0.643 -0.405
S -2.141 1.050 -0.638
C 2.086 0.991 0.934
N -0.558 1.260 -0.180
N -0.851 -1.045 -0.005

Structure: OCCNc1nsc(OC(F)(F)F)n1

20
C5H12FNO
H -0.543 1.107 2.484
O -2.551 1.000 1.969
C -0.263 0.661 -0.162
H -1.423 -0.353 2.929
H 3.139 -1.097 -0.666
H 2.772 0.328 -1.344
H -1.584 -0.916 0.455
C 0.105 0.025 -1.485
F -1.268 1.616 -0.438
H -0.786 -0.446 -1.904
H 1.411 -1.408 -2.380
C -0.783 -0.304 0.878
C 1.222 -1.003 -1.381
H -2.485 1.574 1.203
H 0.576 1.224 0.244
N 2.404 -0.410 -0.757
H 0.900 -1.837 -0.758
H 0.402 0.821 -2.172
H 0.043 -0.965 1.148
C -1.289 0.383 2.138

Structure: NCC[C@@H](F)CCO